Heats of reaction, calculated (gas phase, 298.15 K, machine-learned potential, ±0.03 eV)

reaction: type | reaction enthalpy (eV) | ΔG (eV)
- N=C=NCCO + C (methane) ⇌ CCO (ethanol) + CN=C=N: exchange of groups with methane | 0.199 | 0.089
- N=C=NCCO + C (methane) ⇌ CCN=C=N + CO (methanol): exchange of groups with methane | 0.249 | 0.152
- N=C=NCCO ⇌ C=CN=C=N + O (water): loss of water | 0.267 | -0.211
- N=C=NCCO + ClCl (chlorine) ⇌ N=C=NC(Cl)CO + Cl (hydrogen chloride): chlorination of a saturated carbon | -1.374 | -1.344
- N=C=NCCO ⇌ N=C=NCC=O + [H][H] (hydrogen): loss of hydrogen from the alcohol | 0.783 | 0.413
- N=C=NCCO + ClCl (chlorine) ⇌ N=C=NCC(O)Cl + Cl (hydrogen chloride): chlorination of a saturated carbon | -1.483 | -1.447
- CC(=O)C(=O)C[N+](=O)[O-] + C#N (hydrogen cyanide) ⇌ CC(O)(C#N)C(=O)C[N+](=O)[O-]: addition of hydrogen cyanide to the carbonyl group | -0.418 | 0.082
- CC(=O)C(=O)C[N+](=O)[O-] + C (methane) ⇌ CC(=O)C[N+](=O)[O-] + CC=O (acetaldehyde): exchange of groups with methane | 0.145 | 0.046
- CC(=O)C(=O)C[N+](=O)[O-] + C#N (hydrogen cyanide) ⇌ CC(=O)C(O)(C#N)C[N+](=O)[O-]: addition of hydrogen cyanide to the carbonyl group | -0.625 | -0.104
- CC(=O)C(=O)C[N+](=O)[O-] + O (water) ⇌ CC(O)(O)C(=O)C[N+](=O)[O-]: hydration of the carbonyl group | -0.324 | 0.221
- CC(=O)C(=O)C[N+](=O)[O-] + CN (methylamine) ⇌ CN=C(C)C(=O)C[N+](=O)[O-] + O (water): imine formation with methylamine | -0.263 | -0.221
- CC(=O)C(=O)C[N+](=O)[O-] + ClCl (chlorine) ⇌ CC(=O)C(=O)C(Cl)[N+](=O)[O-] + Cl (hydrogen chloride): chlorination of a saturated carbon | -0.934 | -0.890
- CC(=O)C(=O)C[N+](=O)[O-] + NO (hydroxylamine) ⇌ CC(=NO)C(=O)C[N+](=O)[O-] + O (water): oxime formation | -0.680 | -0.609
- CC(=O)C(=O)C[N+](=O)[O-] + CN (methylamine) ⇌ CN=C(C[N+](=O)[O-])C(C)=O + O (water): imine formation with methylamine | -0.280 | -0.219